Cube of single atoms of S and Zn, Zn17S2, computed:

Start (Å):
Zn 0.04 0.01 0.00
Zn 2.28 0.07 0.03
Zn 4.34 0.03 0.01
Zn 4.50 1.90 -0.03
Zn 4.57 4.10 0.00
Zn 2.80 4.57 -0.17
Zn 0.80 4.55 -0.02
Zn -0.05 3.16 0.05
Zn -0.00 -0.10 3.43
Zn 2.99 0.01 4.53
Zn 4.50 0.71 4.57
Zn 4.54 2.90 4.57
Zn 4.04 4.62 4.60
Zn 1.90 4.45 4.52
Zn -0.05 4.27 4.50
Zn -0.10 2.25 4.60
S 4.52 -0.01 2.27
Zn 4.56 4.51 2.33
S 0.04 4.43 2.30

Relaxed: Zn17S2
Energy released: 28.3 eV, ±2%

Relaxed positions (Å):
Zn -0.43 1.02 1.65
Zn 1.93 1.46 0.78
Zn 4.16 0.45 1.74
Zn 4.13 2.58 0.48
Zn 4.74 4.96 1.17
Zn 2.15 4.05 0.35
Zn 0.15 5.32 0.08
Zn -1.63 3.02 1.32
Zn 1.27 -0.31 2.68
Zn 3.18 -1.59 3.25
Zn 5.31 0.63 4.21
Zn 3.50 2.25 4.25
Zn 4.73 5.02 3.72
Zn 2.53 4.04 2.92
Zn 0.17 4.51 2.84
Zn 0.97 2.10 3.60
S 5.41 -1.25 2.88
Zn 5.61 2.86 2.59
S -1.63 5.29 1.60

Heated to 2200 K, 1.5 ps at each temperature: Zn8S2 and 9 Zn


Pair of linked rings of single atoms of O, O24:

Start (Å):
O (2.30, -0.01, -0.05); O (1.96, 1.19, -0.10); O (1.04, 1.90, 0.00); O (-0.04, 2.23, -0.03); O (-1.10, 1.99, -0.06); O (-2.00, 1.15, -0.06); O (-2.18, 0.01, 0.06); O (-2.00, -1.13, 0.04); O (-1.20, -2.04, 0.00); O (0.02, -2.33, -0.03); O (1.20, -1.89, 0.06); O (1.97, -1.15, 0.05); O (4.70, 0.01, -0.03); O (4.22, -0.08, 1.16); O (3.57, 0.00, 1.83); O (2.41, -0.01, 2.20); O (1.33, -0.01, 2.02); O (0.47, 0.09, 1.15); O (0.23, -0.00, -0.06); O (0.35, 0.07, -1.04); O (1.16, 0.02, -2.06); O (2.33, 0.03, -2.15); O (3.41, 0.15, -1.87); O (4.35, 0.07, -1.09)

Relaxed: 4 O3 and 6 O2
Energy released: 2624 kcal/mol, ±2%

Relaxed positions (Å):
O 2.94 0.79 -0.41
O 2.96 2.06 -0.32
O 1.90 2.61 0.10
O -1.11 2.69 0.88
O -1.67 3.48 0.15
O -4.21 1.53 0.03
O -3.56 0.65 0.55
O -2.52 -2.18 0.55
O -1.47 -2.85 0.80
O -0.72 -3.15 -0.18
O 2.25 -2.12 0.34
O 3.41 -2.15 0.01
O 5.96 -0.31 -0.80
O 4.89 -0.13 2.07
O 4.86 -0.27 3.27
O 1.91 0.51 2.45
O 0.74 0.30 1.99
O 0.19 -0.79 2.32
O -0.46 -0.07 -0.69
O -1.09 0.28 -1.65
O 1.98 -0.88 -2.70
O 2.88 -0.32 -3.40
O 2.85 0.95 -3.44
O 5.59 -0.37 -1.95

Heated to 2200 K, 1.5 ps at each temperature: 3 O3, 7 O2 (oxygen) and O